Calculated positions (Å), a molecule relaxed and distorted. Atoms in the order of the SMILES, hydrogens last

C=C[C@@H](N/C=C\C=O)N(C)C:

38.8 kJ/mol higher:
Positions:
C1 1.924 0.143 2.176
C2 1.028 -0.842 1.847
C3 -0.128 -0.668 0.913
N4 -0.081 0.624 0.242
C5 -1.178 1.415 0.072
C6 -1.143 2.582 -0.629
C7 0.005 3.019 -1.385
O8 1.072 2.399 -1.370
N9 -0.250 -1.805 0.016
C10 0.829 -1.900 -0.923
C11 -1.498 -1.798 -0.710
H12 1.855 1.117 1.773
H13 2.694 -0.080 2.821
H14 1.178 -1.829 2.215
H15 -1.041 -0.631 1.529
H16 0.736 0.980 -0.219
H17 -2.034 1.161 0.583
H18 -2.063 3.179 -0.711
H19 -0.082 3.976 -1.910
H20 0.791 -2.798 -1.468
H21 0.901 -1.042 -1.674
H22 1.830 -1.882 -0.359
H23 -2.327 -1.715 -0.014
H24 -1.586 -0.954 -1.397
H25 -1.599 -2.702 -1.298

Relaxed:
Positions:
C1 1.919 0.117 2.159
C2 1.050 -0.831 1.817
C3 -0.131 -0.644 0.903
N4 -0.083 0.643 0.236
C5 -1.143 1.443 0.083
C6 -1.143 2.599 -0.654
C7 0.024 3.031 -1.357
O8 1.108 2.436 -1.359
N9 -0.243 -1.782 0.005
C10 0.875 -1.884 -0.922
C11 -1.502 -1.774 -0.720
H12 1.843 1.126 1.777
H13 2.730 -0.101 2.837
H14 1.144 -1.835 2.213
H15 -1.042 -0.644 1.508
H16 0.748 0.944 -0.269
H17 -2.042 1.128 0.600
H18 -2.041 3.190 -0.706
H19 -0.072 3.963 -1.935
H20 0.795 -2.823 -1.467
H21 0.895 -1.064 -1.654
H22 1.815 -1.882 -0.375
H23 -2.333 -1.740 -0.015
H24 -1.592 -0.926 -1.412
H25 -1.583 -2.694 -1.297